Computed isomers (isolated molecules, 298.15 K):

C13H15BrN4O4 (±0.9 kcal/mol)

{"isomer": "C#CCCO[C@](C#CBr)(/C=N\\OC(C)(C)C)Oc1nnno1", "relative_enthalpy_kcal_per_mol": 230.6}
{"isomer": "NC(=O)C1(C(N)=O)CCC[C@H](NC(=O)c2ccc(Br)nc2)O1", "relative_enthalpy_kcal_per_mol": 0.0}

C8H13NO (±0.2 kcal/mol)

{"isomer": "C=C(N)CO/C=C/C1CC1", "relative_enthalpy_kcal_per_mol": 0.8}
{"isomer": "C=C(N)CO/C=C\\C1CC1", "relative_enthalpy_kcal_per_mol": 0.0}

C12H21NOS (±0.2 kcal/mol)

{"isomer": "CC(C)[C@]1(C)C[C@@H]1N(C=O)C[C@@]1(C)CS1", "relative_enthalpy_kcal_per_mol": 2.0}
{"isomer": "CC(C)[C@]1(C)C[C@@H]1N(C=O)C[C@]1(C)CS1", "relative_enthalpy_kcal_per_mol": 0.8}
{"isomer": "CC(C)[C@]1(C)C[C@H]1N(C=O)C[C@]1(C)CS1", "relative_enthalpy_kcal_per_mol": 0.4}
{"isomer": "CC(C)[C@]1(C)C[C@H]1N(C=O)C[C@@]1(C)CS1", "relative_enthalpy_kcal_per_mol": 0.0}

C11H19NO5S (±0.3 kcal/mol)

{"isomer": "CC(=O)N[C@]1(O)CO[C@H]2CC[C@@H](S(C)(=O)=O)C[C@@H]21", "relative_enthalpy_kcal_per_mol": 2.7}
{"isomer": "CC(=O)N[C@]1(O)CO[C@H]2CC[C@@H](S(C)(=O)=O)C[C@H]21", "relative_enthalpy_kcal_per_mol": 1.2}
{"isomer": "CC(=O)N[C@]1(O)CO[C@H]2CC[C@H](S(C)(=O)=O)C[C@@H]21", "relative_enthalpy_kcal_per_mol": 0.6}
{"isomer": "CC(=O)N[C@]1(O)CO[C@H]2CC[C@H](S(C)(=O)=O)C[C@H]21", "relative_enthalpy_kcal_per_mol": 0.0}

C7H13FO3S (±0.2 kcal/mol)

{"isomer": "C[C@H](CCF)OC(=O)C[S@@](C)=O", "relative_enthalpy_kcal_per_mol": 1.1}
{"isomer": "C[C@H](CCF)OC(=O)C[S@](C)=O", "relative_enthalpy_kcal_per_mol": 0.0}

C9H16N2OS (±0.2 kcal/mol)

{"isomer": "O=C[C@]12CCSC[C@@H]1CNCCN2", "relative_enthalpy_kcal_per_mol": 1.6}
{"isomer": "O=C[C@]12CCSC[C@H]1CNCCN2", "relative_enthalpy_kcal_per_mol": 0.0}